# Conformers, computed (isolated molecules, atoms numbered as in the SMILES, hydrogens last, ±0.1 kcal/mol)

## N[C@H]1N[C@H]1c1cccs1

conformer	shape	energy above the lowest (kcal/mol)
1	H10-N1-C2-N3 74°; N3-C4-C5-C6 134°	0.00
2	H10-N1-C2-N3 -131°; N3-C4-C5-C6 -30°	0.20
3	H10-N1-C2-N3 -128°; N3-C4-C5-C6 159°	0.82

## OB(O)C/C(O)=C\C(F)(F)F

conformer	shape	energy above the lowest (kcal/mol)
1	H12-O1-B2-O3 1°; O1-B2-O3-H13 -178°; O1-B2-C4-C5 -151°; B2-C4-C5-O6 -61°; C4-C5-O6-H16 -179°	0.00
2	H12-O1-B2-O3 176°; O1-B2-O3-H13 -1°; O1-B2-C4-C5 -52°; B2-C4-C5-O6 -78°; C4-C5-O6-H16 178°	0.40
3	H12-O1-B2-O3 -178°; O1-B2-O3-H13 1°; O1-B2-C4-C5 -171°; B2-C4-C5-O6 -84°; C4-C5-O6-H16 174°	2.24
4	H12-O1-B2-O3 -178°; O1-B2-O3-H13 -178°; O1-B2-C4-C5 -118°; B2-C4-C5-O6 75°; C4-C5-O6-H16 -177°	2.77

## C#C[C@H]1CCC[C@H]1S(=O)(=O)CN(C)c1ccccc1SCCl

conformer	shape	energy above the lowest (kcal/mol)
1	C6-C7-S8-O9 -83°; C7-S8-C11-N12 56°; S8-C11-N12-C13 89°; C11-N12-C14-C15 -41°; C18-C19-S20-C21 1°	0.00
2	C6-C7-S8-O9 77°; C7-S8-C11-N12 -158°; S8-C11-N12-C13 -57°; C11-N12-C14-C15 -104°; C18-C19-S20-C21 -1°	0.98
3	C6-C7-S8-O9 171°; C7-S8-C11-N12 -123°; S8-C11-N12-C13 -68°; C11-N12-C14-C15 -118°; C18-C19-S20-C21 -126°	2.22
4	C6-C7-S8-O9 38°; C7-S8-C11-N12 173°; S8-C11-N12-C13 -83°; C11-N12-C14-C15 -124°; C18-C19-S20-C21 79°	5.18
5	C6-C7-S8-O9 176°; C7-S8-C11-N12 -59°; S8-C11-N12-C13 -92°; C11-N12-C14-C15 -130°; C18-C19-S20-C21 -60°	5.40